Acidities of CNCS, computed (isolated molecules, 298.15 K, ±0.016 eV):

ion formed: atom, deprotonation enthalpy (eV)
CNC[S-]: S, 15.271